Vibrations of CC(=O)[C@H]1CCC=C1C=O, C8H10O2, calculated (isolated molecules, harmonic)

Frequencies (harmonic, cm-1): 34, 104, 136, 153, 158, 205, 266, 293, 339, 450, 490, 566, 608, 681, 725, 797, 836, 873, 912, 929, 966, 996, 1018, 1047, 1057, 1080, 1180, 1182, 1199, 1258, 1268, 1320, 1324, 1360, 1378, 1400, 1410, 1475, 1476, 1484, 1493, 1662, 1732, 1768, 2944, 3041, 3050, 3065, 3079, 3095, 3116, 3133, 3166, 3190
Zero-point energy: 4.461 eV
Entropy at 298.15 K (vibrations below 60 cm^-1 counted as 60): 406.5 J/(mol K)
Rotational constants (GHz): 1.601, 1.437, 0.890